Geometry and vibrations (computed, isolated molecules, Å, at the energy minimum)

C=C[C@@H](OC/C=C\S)C(C)C, C9H16OS:

27
C=C[C@@H](OC/C=C\S)C(C)C C9H16OS
C 0.4741 -1.8020 -0.3863
C -0.0235 -0.4781 0.1100
H 1.0134 -1.8934 2.2400
H 1.3268 -0.1773 2.5002
C 0.4069 1.1569 -2.2985
H -1.3282 -1.3519 1.5440
H 1.2130 3.0944 -2.1524
H 0.7995 0.2486 0.0893
H -1.5337 0.6846 3.0017
H 2.4725 -1.2450 -0.7321
H -0.2667 -2.5945 -0.4302
H -0.5047 1.5707 1.8741
H 1.2907 0.7998 -2.8114
C -0.5669 -0.5658 1.5346
S -0.9004 3.2583 -1.0597
H -1.5340 2.1489 -0.6568
H -0.4745 -0.7689 -2.5453
C 1.7298 -2.0322 -0.7652
C 0.5495 -0.9441 2.5011
C -1.2144 0.7457 1.9613
O -1.0860 -0.0058 -0.7183
C -0.7218 0.1883 -2.0840
H -1.6302 0.5701 -2.5525
H -2.0835 0.9791 1.3516
H 0.1597 -1.0209 3.5154
C 0.3817 2.4409 -1.9247
H 2.0509 -3.0063 -1.1058

Harmonic vibrations (cm^-1): 21, 52, 72, 86, 119, 148, 197, 231, 236, 264, 278, 326, 343, 379, 402, 422, 454, 492, 525, 630, 693, 708, 758, 862, 906, 932, 937, 949, 954, 968, 978, 993, 999, 1025, 1085, 1112, 1127, 1175, 1199, 1212, 1232, 1293, 1305, 1324, 1344, 1357, 1377, 1395, 1404, 1409, 1422, 1463, 1494, 1498, 1501, 1509, 1521, 1648, 1690, 2687, 2990, 3027, 3031, 3035, 3041, 3086, 3102, 3107, 3125, 3133, 3137, 3147, 3168, 3191, 3233
Zero-point energy: 608 kJ/mol
Entropy at 298.15 K (vibrations below 60 cm^-1 counted as 60): 479.5 J/(mol K)
Rotational constants (GHz): 1.232, 0.660, 0.498

OC[C@@H]1CC[C@@H](CO)[C@@H](C2CC2)C1, C11H20O2:

33
OC[C@@H]1CC[C@@H](CO)[C@@H](C2CC2)C1 C11H20O2
H 3.1891 0.1732 -1.8365
H -1.8231 2.1967 -0.5473
H -1.9801 -3.1388 0.7238
H 2.1122 -0.7240 0.1691
O 2.2342 1.3525 -3.2548
C 1.1672 0.5960 -1.2598
H 0.3415 -0.5459 1.9086
C 2.4778 1.0029 -1.8974
C -1.1397 1.3448 -0.5737
H 0.7610 -0.2273 -1.8562
C -0.4418 -1.5948 0.2582
H -2.7591 -0.0129 3.3251
H 1.8614 0.9223 0.7422
C 1.4046 0.1090 0.1673
C 0.1102 -0.3234 0.8632
H -0.4296 1.6648 1.4131
H -0.0259 2.0710 -2.2835
C -1.1467 -2.5901 1.1365
H -1.2348 -2.3350 2.1821
H -2.8526 1.3921 1.4927
C -2.1976 0.5163 1.5341
H 1.0510 -2.8507 1.3051
H 0.6039 2.5914 -0.7274
C 0.1613 1.7427 -1.2619
C 0.2273 -2.8951 0.6064
H -2.6945 -0.3090 1.0155
H 2.8996 1.8543 -1.3506
C -0.8888 0.8452 0.8479
H 0.3223 -3.6480 -0.1610
H -0.8118 -1.5232 -0.7564
H -1.6379 0.5651 -1.1578
O -1.9258 0.1657 2.8878
H 3.0650 1.6122 -3.6544

Harmonic vibrations (cm^-1): 63, 87, 89, 125, 143, 165, 195, 202, 236, 248, 272, 279, 303, 327, 387, 424, 453, 502, 539, 557, 643, 759, 800, 816, 834, 856, 888, 935, 937, 952, 956, 1007, 1019, 1034, 1049, 1064, 1066, 1075, 1088, 1096, 1109, 1136, 1137, 1143, 1176, 1203, 1206, 1227, 1228, 1244, 1263, 1270, 1274, 1293, 1310, 1323, 1333, 1339, 1350, 1385, 1392, 1398, 1414, 1446, 1457, 1458, 1475, 1485, 1496, 1504, 1517, 1523, 1524, 2988, 3003, 3003, 3003, 3006, 3022, 3024, 3038, 3040, 3046, 3061, 3066, 3098, 3137, 3143, 3158, 3224, 3238, 3858, 3860
Zero-point energy: 787 kJ/mol
Entropy at 298.15 K (vibrations below 60 cm^-1 counted as 60): 480.4 J/(mol K)
Rotational constants (GHz): 1.230, 0.501, 0.402

C=C(C)[C@H]1C=C[C@@H](Cl)C=C1, C9H11Cl:

21
C=C(C)[C@H]1C=C[C@@H](Cl)C=C1 C9H11Cl
C -0.0581 -1.1771 -2.6159
H 1.5998 0.1789 -1.2938
C 0.7406 0.0710 -0.6241
C 0.3802 1.1103 2.1411
H -0.3612 2.8949 1.0954
C -0.3007 -0.7422 -1.3779
C 1.1892 -0.6580 0.6079
C 0.2121 1.4390 -0.3077
H -1.4054 -1.5651 0.2661
H -2.2651 -1.5948 -1.2820
H 1.3526 -0.7796 2.6995
C 1.0241 -0.1989 1.8479
H -0.7918 -1.7553 -3.1602
C -1.5872 -1.0164 -0.6589
H 0.9795 1.6941 2.8367
C 0.0428 1.9052 0.9291
H 0.8797 -0.9659 -3.1120
H -2.0787 -0.0850 -0.3753
Cl -1.1532 0.8082 3.0859
H -0.0568 2.0590 -1.1543
H 1.6577 -1.6224 0.4526

Harmonic vibrations (cm^-1): 36, 38, 156, 163, 168, 246, 291, 343, 409, 430, 533, 555, 566, 575, 676, 732, 762, 810, 863, 904, 917, 925, 974, 999, 1003, 1021, 1024, 1041, 1072, 1122, 1186, 1215, 1233, 1259, 1306, 1352, 1379, 1416, 1416, 1441, 1453, 1484, 1499, 1683, 1698, 1727, 3018, 3037, 3089, 3099, 3133, 3142, 3163, 3164, 3188, 3190, 3231
Zero-point energy: 458 kJ/mol
Entropy at 298.15 K (vibrations below 60 cm^-1 counted as 60): 412.2 J/(mol K)
Rotational constants (GHz): 2.181, 0.726, 0.685

O[C@@H](c1cccc(Oc2ccccc2)c1)[C@@H]1CC[C@@H]2CCC[C@H]2C1, C22H26O2:

50
O[C@@H](c1cccc(Oc2ccccc2)c1)[C@@H]1CC[C@@H]2CCC[C@H]2C1 C22H26O2
C -0.6248 -1.8248 0.8698
H 2.3742 -3.1138 -0.2782
C 1.6004 -0.5891 0.6494
C 0.9003 -1.9501 0.7719
C -0.5035 3.2200 0.9171
H -0.6577 -2.3155 3.5520
C 1.6781 -1.7999 -4.0443
H 0.6502 0.0041 -3.3632
H -0.8455 5.0843 -1.8967
C -2.8186 3.8135 0.5517
H -2.0654 -3.0851 1.2204
C -1.7938 1.2731 2.7024
H 1.2777 0.0712 1.4557
H -3.8467 3.7608 0.8791
C -0.9805 -1.3110 3.3173
H 2.5724 -3.3427 -2.7827
H 2.5955 -1.8890 -4.6240
H -1.5450 0.7015 0.6481
C -1.7319 0.8728 4.0313
H 2.3712 0.2571 -3.6162
H 2.6717 -0.7556 0.7935
C -1.1243 4.5519 -0.9992
H 0.9320 -3.7366 -3.2800
H 0.8512 -1.8627 -4.7500
H 0.7597 -3.8149 -0.3189
O -2.2393 2.5508 2.4625
H -3.2147 5.0057 -1.1816
C -1.8407 3.1731 1.2987
H -1.2876 -0.7405 5.3622
C 1.8441 -0.8692 -1.8080
C 1.5844 -2.9185 -2.9773
C -1.0485 -0.9032 1.9864
C -1.4750 0.3862 1.6804
C -0.1532 3.9072 -0.2384
H 0.8839 3.9422 -0.5414
C 1.0992 -2.1975 -1.7247
H 0.3550 0.3546 -0.8660
C -1.3329 -0.4246 4.3294
H 2.9102 -1.0922 -1.6591
O -1.1204 -3.1469 1.0652
C -2.4543 4.5071 -0.5976
H -1.0212 -1.4214 -0.0675
C 1.4047 0.0837 -0.7129
H 0.2452 2.7189 1.5145
H -1.9983 1.5767 4.8061
C 1.6333 -0.4619 -3.2621
H 1.2136 -2.4095 1.7143
C 1.3103 -2.8770 -0.3841
H 1.9740 1.0158 -0.7491
H 0.0312 -1.9791 -1.8561

Harmonic vibrations (cm^-1): 12, 20, 22, 39, 57, 73, 82, 96, 135, 170, 208, 221, 242, 262, 267, 303, 317, 326, 341, 344, 390, 417, 419, 445, 459, 493, 494, 505, 536, 574, 595, 621, 623, 633, 649, 671, 705, 716, 764, 769, 790, 799, 814, 843, 849, 861, 865, 887, 905, 914, 917, 920, 939, 942, 954, 982, 983, 993, 994, 1001, 1016, 1019, 1022, 1043, 1055, 1068, 1082, 1094, 1097, 1105, 1114, 1128, 1146, 1167, 1169, 1171, 1177, 1180, 1187, 1219, 1229, 1242, 1249, 1267, 1280, 1289, 1293, 1304, 1316, 1320, 1323, 1326, 1331, 1340, 1346, 1348, 1350, 1354, 1377, 1379, 1386, 1406, 1411, 1422, 1478, 1486, 1491, 1491, 1493, 1500, 1501, 1520, 1525, 1529, 1635, 1638, 1652, 1654, 2968, 2986, 3011, 3016, 3019, 3024, 3034, 3035, 3038, 3060, 3063, 3078, 3085, 3094, 3097, 3112, 3183, 3186, 3189, 3191, 3200, 3201, 3207, 3211, 3214, 3834
Zero-point energy: 1138 kJ/mol
Entropy at 298.15 K (vibrations below 60 cm^-1 counted as 60): 621.4 J/(mol K)
Rotational constants (GHz): 0.306, 0.177, 0.123

O[C@@H](c1cccc(Oc2ccccc2)c1)[C@@H]1CC[C@H]2CCC[C@@H]2C1, C22H26O2:

50
O[C@@H](c1cccc(Oc2ccccc2)c1)[C@@H]1CC[C@H]2CCC[C@@H]2C1 C22H26O2
C 0.1196 -0.8204 -3.1268
H 2.7790 -0.4717 -2.7466
H 0.6825 0.9918 1.4376
C -1.9235 2.6469 4.6138
C -3.1557 4.6024 5.3138
C 3.2440 -1.9489 -5.0398
C 0.7064 -1.6124 0.6418
O -1.1041 2.5592 2.3415
H 1.9237 -3.0400 -1.3565
H -2.2596 4.8234 2.0408
H -1.4833 1.6831 4.8273
H 3.0742 -1.8759 -0.7069
H 1.3542 -0.1144 -0.7122
H -1.8062 -2.4938 1.2131
H -3.6913 -1.1884 2.1464
C 2.2009 -1.9784 -1.3502
C -2.7320 -0.7156 1.9890
H -3.4602 6.1012 3.8074
C 2.4966 -1.5336 -2.7688
C 1.8313 -1.3121 -5.0397
H -3.3954 1.1990 2.7152
C -2.5991 3.3587 5.5974
C -0.1937 -1.2359 -1.6882
C 1.2684 -1.6497 -3.6638
H -0.7722 -0.9273 -3.7480
H 3.2731 -2.8415 -5.6628
C 1.0362 -1.1620 -0.7791
H 3.9819 -1.2578 -5.4442
C -3.0327 5.1353 4.0358
H 0.4282 -2.6737 0.6089
H -2.6839 2.9417 6.5910
H 4.5715 -2.0409 -3.2723
H 1.2082 -1.6703 -5.8584
C -1.6734 -1.4495 1.4632
H 0.9656 -2.7064 -3.6593
C -2.5735 0.6262 2.3116
C -1.8183 3.1886 3.3372
H 0.4009 0.2377 -3.1494
C -1.3319 1.2238 2.1086
H 3.4230 -3.3669 -3.3879
C 3.5528 -2.2961 -3.5616
H 1.9044 -0.2263 -5.1370
C -0.4394 -0.8412 1.2489
O 1.8981 -1.4504 1.4085
C -2.3659 4.4286 3.0408
C -0.2703 0.5013 1.5822
H 1.6812 -1.6214 2.3276
H -0.5700 -2.2657 -1.6896
H -3.6782 5.1512 6.0836
H -0.9916 -0.6115 -1.2838

Harmonic vibrations (cm^-1): 10, 20, 28, 35, 53, 73, 88, 96, 137, 169, 178, 218, 226, 242, 248, 289, 304, 327, 330, 356, 386, 404, 419, 432, 464, 482, 494, 501, 525, 578, 600, 607, 624, 628, 643, 665, 705, 716, 755, 770, 789, 795, 807, 838, 844, 848, 872, 905, 910, 914, 922, 925, 927, 971, 981, 983, 988, 992, 1001, 1016, 1019, 1025, 1030, 1043, 1054, 1067, 1079, 1094, 1095, 1110, 1129, 1135, 1150, 1158, 1170, 1173, 1175, 1182, 1187, 1217, 1242, 1249, 1251, 1265, 1275, 1286, 1294, 1301, 1304, 1316, 1319, 1325, 1329, 1334, 1343, 1349, 1350, 1360, 1373, 1376, 1393, 1408, 1409, 1419, 1481, 1486, 1492, 1492, 1493, 1500, 1502, 1520, 1521, 1529, 1631, 1640, 1645, 1661, 2968, 2980, 2982, 2997, 3001, 3013, 3018, 3036, 3036, 3063, 3066, 3079, 3086, 3094, 3097, 3112, 3177, 3184, 3192, 3194, 3198, 3202, 3208, 3210, 3214, 3833
Zero-point energy: 1137 kJ/mol
Entropy at 298.15 K (vibrations below 60 cm^-1 counted as 60): 626.7 J/(mol K)
Rotational constants (GHz): 0.633, 0.085, 0.082